Bonds broken and formed, calculated (gas phase, 298.15 K, bond dissociation enthalpies in kcal/mol, machine-learned potential, ±0.5 kcal/mol)

CCCC(C)C(=O)O + N → CN + CCCCC(=O)O; broken C-C in CCCC(C)C(=O)O 82.9, N-H in N 107.2; formed C-N in CN 84.2, C-H in CCCCC(=O)O 94.0; ΔH 190.1 - 178.2 = 11.9 kcal/mol

CN(C)CC(F)C(=O)O + Br → CN(C)CC(Br)C(=O)O + F; broken C-F in CN(C)CC(F)C(=O)O 103.8, Br-H in Br 87.2; formed C-Br in CN(C)CC(Br)C(=O)O 61.3, F-H in F 136.3; ΔH 191.0 - 197.6 = -6.6 kcal/mol

CN(C)CCC(=O)O + ClCl → CN(C)CCl + O=C(O)CCl; broken C-C in CN(C)CCC(=O)O 79.3, Cl-Cl in ClCl 57.8; formed C-Cl in CN(C)CCl 81.9, C-Cl in O=C(O)CCl 75.9; ΔH 137.1 - 157.8 = -20.7 kcal/mol

COC(=O)CC(C)C(=O)O + S → COC(=O)CS + CCC(=O)O; broken C-C in COC(=O)CC(C)C(=O)O 79.3, S-H in S 90.9; formed C-S in COC(=O)CS 69.0, C-H in CCC(=O)O 93.6; ΔH 170.2 - 162.6 = 7.6 kcal/mol

COC(CC=O)C(=O)O + [H][H] → C=O + COC(C)C(=O)O; broken C-C in COC(CC=O)C(=O)O 84.9, H-H in [H][H] 104.1; formed C-H in C=O 88.1, C-H in COC(C)C(=O)O 103.1; ΔH 189.0 - 191.2 = -2.2 kcal/mol